## Effects of one substituent, computed (isolated molecules, 298.15 K, from a machine-learned potential, ±0.6 kcal/mol)

### Bond dissociation enthalpy

substituent	molecule	product	bond dissociation enthalpy (kcal/mol)
methylsulfonyl	CS(=O)(=O)c1ccc2cccc(F)c2c1	CS(=O)(=O)c1[c]c2c(F)cccc2cc1 + [H]	115.9
vinyl	C=Cc1ccc2cccc(F)c2c1	C=Cc1[c]c2c(F)cccc2cc1 + [H]	114.5
ethyl	CCc1ccc2cccc(F)c2c1	CCc1[c]c2c(F)cccc2cc1 + [H]	114.1
acetyl	CC(=O)c1ccc2cccc(F)c2c1	CC(=O)c1[c]c2c(F)cccc2cc1 + [H]	113.2
acetamido	CC(=O)Nc1ccc2cccc(F)c2c1	CC(=O)Nc1[c]c2c(F)cccc2cc1 + [H]	114.7
acetoxy	CC(=O)Oc1ccc2cccc(F)c2c1	CC(=O)Oc1[c]c2c(F)cccc2cc1 + [H]	116.4
amino	Nc1ccc2cccc(F)c2c1	Nc1[c]c2c(F)cccc2cc1 + [H]	115.0
dimethylamino	CN(C)c1ccc2cccc(F)c2c1	CN(C)c1[c]c2c(F)cccc2cc1 + [H]	113.2
carboxy	O=C(O)c1ccc2cccc(F)c2c1	O=C(O)c1[c]c2c(F)cccc2cc1 + [H]	115.3
methoxycarbonyl	COC(=O)c1ccc2cccc(F)c2c1	COC(=O)c1[c]c2c(F)cccc2cc1 + [H]	115.1
nitro	O=[N+]([O-])c1ccc2cccc(F)c2c1	O=[N+]([O-])c1[c]c2c(F)cccc2cc1 + [H]	117.1
methylthio	CSc1ccc2cccc(F)c2c1	CSc1[c]c2c(F)cccc2cc1 + [H]	113.7
cyclopropyl	Fc1cccc2ccc(C3CC3)cc12	Fc1cccc2ccc(C3CC3)[c]c12 + [H]	113.9
trifluoromethyl	Fc1cccc2ccc(C(F)(F)F)cc12	Fc1cccc2ccc(C(F)(F)F)[c]c12 + [H]	115.7
mercapto	Fc1cccc2ccc(S)cc12	Fc1cccc2ccc(S)[c]c12 + [H]	114.3
ethynyl	C#Cc1ccc2cccc(F)c2c1	C#Cc1[c]c2c(F)cccc2cc1 + [H]	115.4
methyl	Cc1ccc2cccc(F)c2c1	Cc1[c]c2c(F)cccc2cc1 + [H]	114.1
tert-butyl	CC(C)(C)c1ccc2cccc(F)c2c1	CC(C)(C)c1[c]c2c(F)cccc2cc1 + [H]	112.8
formyl	O=Cc1ccc2cccc(F)c2c1	O=Cc1[c]c2c(F)cccc2cc1 + [H]	114.9
isopropyl	CC(C)c1ccc2cccc(F)c2c1	CC(C)c1[c]c2c(F)cccc2cc1 + [H]	114.0

### Proton affinity

substituent	molecule	product	proton affinity (kcal/mol)
H	CNC(=O)CP(=O)(OC)OC	CNC(=[OH+])CP(=O)(OC)OC	223.5
acetamido	COP(=O)(CC(=O)NCNC(C)=O)OC	COP(=O)(CC(=[OH+])NCNC(C)=O)OC	229.8
mercapto	COP(=O)(CC(=O)NCS)OC	COP(=O)(CC(=[OH+])NCS)OC	220.8
acetoxy	COP(=O)(CC(=O)NCOC(C)=O)OC	COP(=O)(CC(=[OH+])NCOC(C)=O)OC	221.5
carboxy	COP(=O)(CC(=O)NCC(=O)O)OC	COP(=O)(CC(=[OH+])NCC(=O)O)OC	220.6
nitro	COP(=O)(CC(=O)NC[N+](=O)[O-])OC	COP(=O)(CC(=[OH+])NC[N+](=O)[O-])OC	211.5
methylsulfonyl	COP(=O)(CC(=O)NCS(C)(=O)=O)OC	COP(=O)(CC(=[OH+])NCS(C)(=O)=O)OC	215.3
phenyl	COP(=O)(CC(=O)NCc1ccccc1)OC	COP(=O)(CC(=[OH+])NCc1ccccc1)OC	221.0